**Conformers (computed, isolated molecules, atoms numbered as in the SMILES, hydrogens last, from a machine-learned potential, ±0.1 kcal/mol)**

**CS(=O)(=O)C1CCN(CN)CC1**

| conformer | shape | ΔE (kcal/mol) |
| --- | --- | --- |
| 1 | C1-S2-C5-C6 -65°; C7-N8-C9-N10 167°; N8-C9-N10-H23 -49°; S2 on C5 equatorial; C9 on N8 equatorial | 0.00 |
| 2 | C1-S2-C5-C6 -176°; C7-N8-C9-N10 -70°; N8-C9-N10-H23 -49°; S2 on C5 equatorial; C9 on N8 equatorial | 0.05 |
| 3 | C1-S2-C5-C6 -62°; C7-N8-C9-N10 67°; N8-C9-N10-H23 -169°; S2 on C5 equatorial; C9 on N8 equatorial | 0.14 |
| 4 | C1-S2-C5-C6 62°; C7-N8-C9-N10 67°; N8-C9-N10-H23 -171°; S2 on C5 equatorial; C9 on N8 equatorial | 0.19 |

**CS(=O)(=O)C1CCN(CO)CC1**

| conformer | shape | ΔE (kcal/mol) |
| --- | --- | --- |
| 1 | C1-S2-C5-C6 62°; C7-N8-C9-O10 -61°; N8-C9-O10-H23 -79°; S2 on C5 equatorial; C9 on N8 equatorial | 0.00 |
| 2 | C1-S2-C5-C6 -62°; C7-N8-C9-O10 -61°; N8-C9-O10-H23 -78°; S2 on C5 equatorial; C9 on N8 equatorial | 0.02 |
| 3 | C1-S2-C5-C6 -175°; C7-N8-C9-O10 -69°; N8-C9-O10-H23 -54°; S2 on C5 equatorial; C9 on N8 equatorial | 0.21 |
| 4 | C1-S2-C5-C6 64°; C7-N8-C9-O10 64°; N8-C9-O10-H23 179°; S2 on C5 equatorial; C9 on N8 equatorial | 0.64 |
| 5 | C1-S2-C5-C6 62°; C7-N8-C9-O10 -64°; N8-C9-O10-H23 -178°; S2 on C5 equatorial; C9 on N8 equatorial | 0.68 |